A distorted molecule: computed positions (Å), relaxed positions (Å), forces (meV/Å, ±9) and work on the way back, half of force times distance (meV); atoms in the order of the SMILES, hydrogens last

**C#CC[C@H](O)/C=C/CCO**

atom x y z x0 y0 z0 Fx Fy Fz work
C1 -2.663 -0.756 0.610 -2.663 -0.756 0.610 -16 8 0 0
C2 -1.675 -1.409 0.838 -1.675 -1.409 0.838 -13 14 -3 0
C3 -0.459 -2.174 1.095 -0.459 -2.174 1.095 16 -40 5 0
C4 0.654 -1.837 0.102 0.654 -1.837 0.102 0 5 -12 0
O5 1.744 -2.672 0.474 1.744 -2.672 0.474 -20 12 9 0
C6 1.009 -0.388 0.160 1.009 -0.388 0.160 42 45 54 0
C7 0.832 0.454 -0.859 0.832 0.454 -0.859 64 78 -224 0
C8 0.997 1.936 -0.769 0.997 1.936 -0.769 1545 1061 -2583 0
C9 -0.376 2.605 -0.707 -0.376 2.605 -0.707 74 134 -261 0
O10 -1.095 2.251 0.456 -1.095 2.251 0.456 70 -77 28 0
H11 -3.543 -0.189 0.428 -3.543 -0.189 0.428 14 -11 0 0
H12 -0.095 -1.968 2.102 -0.095 -1.968 2.102 -3 5 0 0
H13 -0.666 -3.243 1.036 -0.666 -3.243 1.036 0 16 2 0
H14 0.311 -2.082 -0.908 0.311 -2.082 -0.908 -7 -2 -5 0
H15 2.501 -2.421 -0.059 2.501 -2.421 -0.059 11 2 -9 0
H16 1.384 -0.023 1.113 1.384 -0.023 1.113 7 -9 0 0
H17 0.440 0.061 -1.794 0.440 0.061 -1.794 0 11 25 0
H18 1.641 2.396 -1.814 1.534 2.319 -1.640 -1891 -1343 3074 420
H19 1.559 2.201 0.126 1.559 2.201 0.126 116 73 -130 0
H20 -0.260 3.687 -0.673 -0.260 3.687 -0.673 -5 -6 6 0
H21 -0.946 2.357 -1.609 -0.946 2.357 -1.609 6 2 20 0
H22 -1.189 1.292 0.474 -1.189 1.292 0.474 -11 22 4 0

Sum of the work: 420 meV. Energy above the relaxed shape: 519 meV